Length of the C-C bond by substituent, calculated (isolated molecules)

{"substituent": "cyclopropyl", "molecule": "CN(C)CNC(=O)c1cccc(C2CC2)c1", "length_of_the_c_c_bond_angstrom": 1.498}
{"substituent": "carboxy", "molecule": "CN(C)CNC(=O)c1cccc(C(=O)O)c1", "length_of_the_c_c_bond_angstrom": 1.501}
{"substituent": "methylthio", "molecule": "CSc1cccc(C(=O)NCN(C)C)c1", "length_of_the_c_c_bond_angstrom": 1.503}
{"substituent": "methyl", "molecule": "Cc1cccc(C(=O)NCN(C)C)c1", "length_of_the_c_c_bond_angstrom": 1.498}
{"substituent": "acetamido", "molecule": "CC(=O)Nc1cccc(C(=O)NCN(C)C)c1", "length_of_the_c_c_bond_angstrom": 1.501}
{"substituent": "chloro", "molecule": "CN(C)CNC(=O)c1cccc(Cl)c1", "length_of_the_c_c_bond_angstrom": 1.500}
{"substituent": "hydroxymethyl", "molecule": "CN(C)CNC(=O)c1cccc(CO)c1", "length_of_the_c_c_bond_angstrom": 1.501}
{"substituent": "acetyl", "molecule": "CC(=O)c1cccc(C(=O)NCN(C)C)c1", "length_of_the_c_c_bond_angstrom": 1.500}
{"substituent": "fluoro", "molecule": "CN(C)CNC(=O)c1cccc(F)c1", "length_of_the_c_c_bond_angstrom": 1.500}
{"substituent": "cyano", "molecule": "CN(C)CNC(=O)c1cccc(C#N)c1", "length_of_the_c_c_bond_angstrom": 1.501}
{"substituent": "H", "molecule": "CN(C)CNC(=O)c1ccccc1", "length_of_the_c_c_bond_angstrom": 1.498}
{"substituent": "methoxy", "molecule": "COc1cccc(C(=O)NCN(C)C)c1", "length_of_the_c_c_bond_angstrom": 1.499}
{"substituent": "methoxycarbonyl", "molecule": "COC(=O)c1cccc(C(=O)NCN(C)C)c1", "length_of_the_c_c_bond_angstrom": 1.498}
{"substituent": "bromo", "molecule": "CN(C)CNC(=O)c1cccc(Br)c1", "length_of_the_c_c_bond_angstrom": 1.500}
{"substituent": "methylsulfonyl", "molecule": "CN(C)CNC(=O)c1cccc(S(C)(=O)=O)c1", "length_of_the_c_c_bond_angstrom": 1.501}
{"substituent": "vinyl", "molecule": "C=Cc1cccc(C(=O)NCN(C)C)c1", "length_of_the_c_c_bond_angstrom": 1.498}
{"substituent": "trifluoromethyl", "molecule": "CN(C)CNC(=O)c1cccc(C(F)(F)F)c1", "length_of_the_c_c_bond_angstrom": 1.500}
{"substituent": "hydroxy", "molecule": "CN(C)CNC(=O)c1cccc(O)c1", "length_of_the_c_c_bond_angstrom": 1.500}
{"substituent": "dimethylamino", "molecule": "CN(C)CNC(=O)c1cccc(N(C)C)c1", "length_of_the_c_c_bond_angstrom": 1.499}
{"substituent": "mercapto", "molecule": "CN(C)CNC(=O)c1cccc(S)c1", "length_of_the_c_c_bond_angstrom": 1.501}

{"substituent": "aminomethyl", "molecule": "CSc1cccc(C(=O)NCCN)c1", "length_of_the_c_c_bond_angstrom": 1.500}
{"substituent": "fluoro", "molecule": "CSc1cccc(C(=O)NCF)c1", "length_of_the_c_c_bond_angstrom": 1.493}
{"substituent": "bromo", "molecule": "CSc1cccc(C(=O)NCBr)c1", "length_of_the_c_c_bond_angstrom": 1.493}
{"substituent": "phenyl", "molecule": "CSc1cccc(C(=O)NCc2ccccc2)c1", "length_of_the_c_c_bond_angstrom": 1.498}
{"substituent": "trifluoromethyl", "molecule": "CSc1cccc(C(=O)NCC(F)(F)F)c1", "length_of_the_c_c_bond_angstrom": 1.495}
{"substituent": "nitro", "molecule": "CSc1cccc(C(=O)NC[N+](=O)[O-])c1", "length_of_the_c_c_bond_angstrom": 1.490}
{"substituent": "dimethylamino", "molecule": "CSc1cccc(C(=O)NCN(C)C)c1", "length_of_the_c_c_bond_angstrom": 1.503}
{"substituent": "cyclopropyl", "molecule": "CSc1cccc(C(=O)NCC2CC2)c1", "length_of_the_c_c_bond_angstrom": 1.500}
{"substituent": "methylsulfonyl", "molecule": "CSc1cccc(C(=O)NCS(C)(=O)=O)c1", "length_of_the_c_c_bond_angstrom": 1.493}
{"substituent": "isopropyl", "molecule": "CSc1cccc(C(=O)NCC(C)C)c1", "length_of_the_c_c_bond_angstrom": 1.500}
{"substituent": "acetoxy", "molecule": "CSc1cccc(C(=O)NCOC(C)=O)c1", "length_of_the_c_c_bond_angstrom": 1.496}
{"substituent": "tert-butyl", "molecule": "CSc1cccc(C(=O)NCC(C)(C)C)c1", "length_of_the_c_c_bond_angstrom": 1.499}
{"substituent": "amino", "molecule": "CSc1cccc(C(=O)NCN)c1", "length_of_the_c_c_bond_angstrom": 1.497}
{"substituent": "acetamido", "molecule": "CSc1cccc(C(=O)NCNC(C)=O)c1", "length_of_the_c_c_bond_angstrom": 1.494}
{"substituent": "ethynyl", "molecule": "C#CCNC(=O)c1cccc(SC)c1", "length_of_the_c_c_bond_angstrom": 1.497}
{"substituent": "ethyl", "molecule": "CCCNC(=O)c1cccc(SC)c1", "length_of_the_c_c_bond_angstrom": 1.498}
{"substituent": "vinyl", "molecule": "C=CCNC(=O)c1cccc(SC)c1", "length_of_the_c_c_bond_angstrom": 1.498}
{"substituent": "H", "molecule": "CNC(=O)c1cccc(SC)c1", "length_of_the_c_c_bond_angstrom": 1.498}
{"substituent": "carboxy", "molecule": "CSc1cccc(C(=O)NCC(=O)O)c1", "length_of_the_c_c_bond_angstrom": 1.496}
{"substituent": "methylthio", "molecule": "CSCNC(=O)c1cccc(SC)c1", "length_of_the_c_c_bond_angstrom": 1.497}

{"substituent": "formyl", "molecule": "NCCC(O)(O)C=O", "length_of_the_c_c_bond_angstrom": 1.527}
{"substituent": "H", "molecule": "NCCC(O)O", "length_of_the_c_c_bond_angstrom": 1.521}
{"substituent": "isopropyl", "molecule": "CC(C)C(O)(O)CCN", "length_of_the_c_c_bond_angstrom": 1.527}
{"substituent": "bromo", "molecule": "NCCC(O)(O)Br", "length_of_the_c_c_bond_angstrom": 1.516}
{"substituent": "trifluoromethoxy", "molecule": "NCCC(O)(O)OC(F)(F)F", "length_of_the_c_c_bond_angstrom": 1.517}
{"substituent": "ethynyl", "molecule": "C#CC(O)(O)CCN", "length_of_the_c_c_bond_angstrom": 1.530}
{"substituent": "carboxymethyl", "molecule": "NCCC(O)(O)CC(=O)O", "length_of_the_c_c_bond_angstrom": 1.526}